Electron affinities of radicals (calculated, isolated molecules, 298.15 K, ±2 kJ/mol)

radical,anion,electron affinity (kJ/mol)
[O]C(=O)c1nc(CO)c[nH]1,O=C([O-])c1nc(CO)c[nH]1,393
[O]Cc1c[nH]c(C(=O)O)n1,O=C(O)c1nc(C[O-])c[nH]1,233
O=C(O)C1=NC(CO)=C[N]1,O=C(O)c1nc(CO)c[n-]1,356
N#Cc1cccc([NH])c1N,N#Cc1cccc([NH-])c1N,196
N#Cc1cccc(N)c1[NH],N#Cc1cccc(N)c1[NH-],214
C=CC=CC(=O)[C](F)F,C=CC=CC(=O)[C-](F)F,199
C[N]c1cc(S(N)(=O)=O)ccc1OC(C)CCO,C[N-]c1cc(S(N)(=O)=O)ccc1OC(C)CCO,221
CNc1cc(S([NH])(=O)=O)ccc1OC(C)CCO,CNc1cc(S([NH-])(=O)=O)ccc1OC(C)CCO,325
CNc1cc(S(N)(=O)=O)ccc1OC(C)CC[O],CNc1cc(S(N)(=O)=O)ccc1OC(C)CC[O-],249
[NH]C(=O)C(Br)CCC=O,[NH-]C(=O)C(Br)CCC=O,338
NC(=O)[C](Br)CCC=O,NC(=O)[C-](Br)CCC=O,197
NC(=O)C(Br)C[CH]C=O,NC(=O)C(Br)C[CH-]C=O,260
CC([CH]C(N)=O)c1ccccc1,CC([CH-]C(N)=O)c1ccccc1,164
CC(CC([NH])=O)c1ccccc1,CC(CC([NH-])=O)c1ccccc1,287